## Reaction thermochemistry, calculated (isolated molecules, 298.15 K, from a machine-learned potential, ±0.6 kcal/mol)

reaction,type,ΔH (kcal/mol),Gibbs energy of reaction (kcal/mol)
Sc1ccncc1 + O[N+](=O)[O-] → O=[N+]([O-])c1cc(S)ccn1 + O,nitration of the aromatic ring with nitric acid,-28.3,-26.9
Sc1ccncc1 + ClCl → Sc1ccncc1Cl + Cl,chlorination of the aromatic ring,-28.8,-28.1
Nc1cc(F)nc(S)c1 + ClCl → Nc1cc(S)nc(F)c1Cl + Cl,chlorination of the aromatic ring,-27.0,-26.5
Nc1cc(F)nc(S)c1 + O[N+](=O)[O-] → Nc1cc(F)nc(S)c1[N+](=O)[O-] + O,nitration of the aromatic ring with nitric acid,-28.1,-26.1
Oc1cc(O)nc(O)c1 + O[N+](=O)[O-] → O=[N+]([O-])c1c(O)cc(O)nc1O + O,nitration of the aromatic ring with nitric acid,-32.9,-30.4
Oc1cc(O)nc(O)c1 + ClCl → Oc1cc(O)c(Cl)c(O)n1 + Cl,chlorination of the aromatic ring,-27.7,-27.1
C#Cc1cnc(F)cn1 + [H][H] → C=Cc1cnc(F)cn1,hydrogenation of the C#C bond to C=C,-44.6,-35.6
C#Cc1cnc(F)cn1 + ClCl → C#Cc1cnc(F)c(Cl)n1 + Cl,chlorination of the aromatic ring,-27.6,-27.1
C#Cc1cnc(O)cn1 + ClCl → C#Cc1ncc(O)nc1Cl + Cl,chlorination of the aromatic ring,-28.6,-28.1
C#Cc1cnc(O)cn1 + O[N+](=O)[O-] → C#Cc1cnc(O)c([N+](=O)[O-])n1 + O,nitration of the aromatic ring with nitric acid,-25.8,-24.1
C#Cc1cnc(S)cn1 + ClCl → C#Cc1cnc(S)c(Cl)n1 + Cl,chlorination of the aromatic ring,-29.9,-29.2
C#Cc1cnc(S)cn1 + ClCl → C#Cc1ncc(S)nc1Cl + Cl,chlorination of the aromatic ring,-28.7,-28.2
C#Cc1cnccn1 + [H][H] → C=Cc1cnccn1,hydrogenation of the C#C bond to C=C,-44.5,-35.5
C#Cc1cnccn1 + O[N+](=O)[O-] → C#Cc1cnc([N+](=O)[O-])cn1 + O,nitration of the aromatic ring with nitric acid,-25.8,-24.6